Distorted molecules, calculated positions (Å) and forces (eV/Å, ±0.009). Atoms in the order of the SMILES, hydrogens last

**C[S@](=O)[C@@H]1C(=O)NC(=O)[C@H]1CCl**

Energy above the relaxed shape: 0.27 eV

atom x y z Fx Fy Fz
C1 1.13 -2.67 -0.33 1.15 -0.53 -0.64
S2 0.73 -1.52 0.94 -0.89 0.03 0.26
O3 -0.54 -2.00 1.55 0.25 0.04 0.22
C4 0.16 -0.19 -0.16 -0.43 0.67 0.48
C5 1.28 0.56 -0.76 2.80 1.84 -1.24
O6 2.24 0.18 -1.42 -1.48 -0.17 0.85
N7 1.15 1.93 -0.43 0.04 -2.37 -0.58
C8 0.02 2.19 0.28 0.74 -0.95 -0.04
O9 -0.35 3.26 0.60 -1.12 2.25 0.74
C10 -0.62 0.87 0.64 -0.15 -0.71 0.53
C11 -2.11 0.90 0.44 -0.11 -1.29 -0.65
Cl12 -2.54 1.12 -1.31 0.18 -0.01 0.57
H13 1.91 -2.22 -0.98 -0.42 -0.39 0.51
H14 1.49 -3.58 0.17 -0.08 0.50 -0.32
H15 0.25 -2.90 -0.92 -0.24 0.05 0.05
H16 -0.45 -0.59 -0.95 -0.29 -0.51 -0.35
H17 1.79 2.61 -0.80 0.10 0.29 -0.04
H18 -0.46 0.69 1.72 -0.02 0.22 -0.40
H19 -2.54 -0.07 0.75 0.15 0.42 -0.17
H20 -2.57 1.68 0.99 -0.18 0.60 0.22

Bond to hydrogen, length, relaxed length, force on H away from its neighbour:
C1–H13 1.11 1.08 -0.75
C1–H14 1.10 1.09 -0.59
C1–H15 1.08 1.09 0.16
C4–H16 1.08 1.09 0.61
N7–H17 1.00 1.01 0.27
C10–H18 1.11 1.09 -0.43
C11–H19 1.11 1.08 -0.47
C11–H20 1.06 1.09 0.63

**CN(C)C[C@H](Cl)CN**

Energy above the relaxed shape: 0.30 eV

atom x y z Fx Fy Fz
C1 -2.21 0.05 0.63 -0.33 -0.11 -0.45
N2 -0.76 -0.09 0.65 -1.04 0.01 -0.36
C3 -0.36 0.18 1.98 5.01 -0.63 -0.04
C4 -0.18 0.82 -0.33 0.07 0.04 0.07
C5 1.30 0.55 -0.56 0.01 0.01 0.01
Cl6 1.82 1.59 -1.93 -0.01 0.00 0.00
C7 1.63 -0.91 -0.87 -0.03 0.00 0.03
N8 0.87 -1.52 -1.94 0.03 0.01 -0.02
H9 -2.64 -0.66 1.34 0.02 0.01 -0.03
H10 -2.59 -0.18 -0.36 -0.08 0.01 -0.02
H11 -2.53 1.06 0.91 0.01 0.00 -0.01
H12 0.82 0.00 2.03 -2.25 0.40 0.06
H13 -0.73 -0.51 2.69 -0.80 -0.52 0.52
H14 -0.45 1.20 2.31 -0.60 0.84 0.19
H15 -0.31 1.88 -0.04 -0.01 -0.02 0.00
H16 -0.70 0.68 -1.28 0.00 -0.02 0.03
H17 1.91 0.89 0.28 0.00 0.00 0.01
H18 1.45 -1.48 0.05 0.00 0.01 0.00
H19 2.69 -0.98 -1.10 0.01 0.00 0.00
H20 0.95 -0.98 -2.78 -0.01 -0.01 0.00
H21 -0.10 -1.58 -1.68 -0.03 -0.01 0.00

Bond to hydrogen, length, relaxed length, force on H away from its neighbour:
C1–H9 1.09 1.09 -0.03
C1–H10 1.09 1.09 0.04
C1–H11 1.10 1.10 -0.01
C3–H12 1.19 1.08 -2.28
C3–H13 1.06 1.09 0.97
C3–H14 1.08 1.10 0.90
C4–H15 1.11 1.11 -0.02
C4–H16 1.09 1.09 -0.02
C5–H17 1.09 1.09 0.01
C7–H18 1.10 1.10 -0.01
C7–H19 1.09 1.09 0.01
N8–H20 1.00 1.00 -0.01
N8–H21 1.01 1.01 0.03

**C/C(=C/c1ccc(C(F)(F)F)cc1)C(F)(F)F**

Energy above the relaxed shape: 0.55 eV

atom x y z Fx Fy Fz
C1 -0.57 -0.99 -3.79 -0.08 -0.08 0.05
C2 -0.06 -0.78 -2.40 0.08 -0.12 0.04
C3 -0.70 0.01 -1.52 -0.77 0.57 -2.12
C4 -0.45 0.39 -0.19 2.00 -5.24 4.75
C5 -0.53 1.60 0.36 -0.59 2.41 -0.80
C6 -0.30 1.92 1.69 0.23 -0.44 0.79
C7 0.02 0.90 2.58 -0.13 0.76 -0.16
C8 0.22 1.24 4.03 0.01 0.05 0.03
F9 0.88 0.29 4.69 0.00 -0.01 -0.02
F10 -0.95 1.42 4.66 -0.01 -0.01 0.00
F11 0.91 2.38 4.18 -0.01 -0.01 0.00
C12 0.11 -0.41 2.15 -0.13 -0.40 -0.89
C13 -0.11 -0.72 0.81 -0.50 2.13 -1.33
C14 1.20 -1.53 -2.07 0.05 0.03 0.00
F15 0.92 -2.76 -1.59 -0.01 0.01 -0.01
F16 1.94 -1.71 -3.16 -0.01 0.00 0.00
F17 1.97 -0.92 -1.17 -0.01 0.01 0.00
H18 -1.53 -0.49 -3.92 0.01 0.00 0.00
H19 0.13 -0.61 -4.53 0.01 0.01 0.03
H20 -0.71 -2.05 -3.99 0.00 0.00 -0.01
H21 -1.57 0.53 -1.91 -0.07 -0.09 -0.35
H22 -0.79 2.39 -0.34 -0.03 0.42 0.18
H23 -0.38 2.94 2.03 0.00 -0.02 -0.05
H24 0.36 -1.20 2.85 0.00 -0.05 -0.01
H25 -0.04 -1.74 0.48 -0.04 0.06 -0.11

Bond to hydrogen, length, relaxed length, force on H away from its neighbour:
C1–H18 1.09 1.09 -0.01
C1–H19 1.09 1.09 -0.01
C1–H20 1.09 1.09 0.00
C3–H21 1.09 1.09 0.14
C5–H22 1.09 1.09 0.20
C6–H23 1.08 1.08 -0.03
C12–H24 1.08 1.08 0.03
C13–H25 1.07 1.07 -0.03

**C=CO[C@H](Cl)/C=C\P(C)C**

Energy above the relaxed shape: 0.16 eV

atom x y z Fx Fy Fz
C1 1.51 2.94 2.05 0.01 0.03 -0.02
C2 1.96 3.00 0.80 0.00 0.02 0.01
O3 1.93 2.01 -0.15 0.00 -0.01 0.01
C4 1.25 0.84 0.16 0.00 -0.01 0.00
Cl5 2.26 -0.20 1.26 0.01 0.00 0.00
C6 1.01 0.10 -1.10 -0.01 0.00 0.00
C7 -0.08 -0.65 -1.32 0.01 0.03 0.04
P8 -1.39 -0.92 -0.09 0.00 -0.09 -0.11
C9 -0.95 -2.64 0.39 0.02 0.03 0.03
C10 -2.78 -1.28 -1.24 0.65 -1.58 -1.59
H11 1.08 2.05 2.49 -0.01 -0.02 0.01
H12 1.61 3.82 2.66 0.00 0.00 -0.01
H13 2.43 3.88 0.39 -0.01 -0.02 0.01
H14 0.34 1.04 0.72 0.00 0.01 0.00
H15 1.79 0.19 -1.84 0.00 0.00 0.00
H16 -0.16 -1.16 -2.27 -0.01 -0.01 0.00
H17 -0.02 -2.62 0.96 0.00 0.00 0.01
H18 -1.73 -3.05 1.03 -0.01 -0.01 0.00
H19 -0.83 -3.29 -0.48 -0.01 0.01 -0.02
H20 -3.08 -0.37 -1.74 0.02 -0.06 -0.07
H21 -3.63 -1.66 -0.67 0.01 -0.07 -0.06
H22 -2.47 -2.10 -2.06 -0.69 1.77 1.77

Bond to hydrogen, length, relaxed length, force on H away from its neighbour:
C1–H11 1.08 1.08 0.02
C1–H12 1.08 1.08 -0.01
C2–H13 1.08 1.08 -0.02
C4–H14 1.09 1.09 0.00
C6–H15 1.08 1.08 0.00
C7–H16 1.08 1.08 0.01
C9–H17 1.09 1.09 0.01
C9–H18 1.09 1.09 0.01
C9–H19 1.09 1.09 0.01
C10–H20 1.08 1.08 -0.02
C10–H21 1.09 1.09 -0.01
C10–H22 1.20 1.09 -2.60

**CC(=O)[C@H]1C=C1N(C)C**

Energy above the relaxed shape: 0.51 eV

atom x y z Fx Fy Fz
C1 1.50 -0.01 -2.17 0.00 -0.04 -0.01
C2 2.12 0.27 -0.83 0.04 0.01 -0.03
O3 3.28 -0.02 -0.59 -0.04 0.01 0.01
C4 1.27 0.91 0.22 0.05 -0.16 0.09
C5 0.07 1.77 -0.17 -0.25 -0.25 0.07
C6 -0.19 0.58 0.29 -1.77 -2.29 0.63
N7 -1.10 -0.55 0.61 4.40 4.69 -3.11
C8 -0.55 -1.42 1.55 -0.46 -1.35 1.27
C9 -2.43 -0.12 0.66 -1.66 -0.55 0.65
H10 1.22 0.93 -2.66 0.00 0.01 -0.01
H11 0.58 -0.59 -2.06 0.01 0.00 0.00
H12 2.21 -0.54 -2.79 -0.01 0.02 0.01
H13 1.82 1.11 1.13 -0.01 0.03 -0.03
H14 -0.22 2.72 -0.56 0.00 0.04 0.00
H15 -1.09 -2.35 1.41 0.17 -0.39 0.40
H16 0.51 -1.60 1.39 -0.08 0.13 -0.19
H17 -0.70 -1.08 2.58 0.07 -0.06 0.18
H18 -2.69 0.53 -0.17 0.23 -0.07 -0.05
H19 -2.68 0.38 1.60 -0.12 0.09 0.08
H20 -3.01 -1.04 0.58 -0.56 0.14 0.05

Bond to hydrogen, length, relaxed length, force on H away from its neighbour:
C1–H10 1.10 1.10 0.01
C1–H11 1.09 1.09 -0.01
C1–H12 1.08 1.08 -0.02
C4–H13 1.08 1.08 -0.02
C5–H14 1.07 1.07 0.04
C8–H15 1.08 1.08 0.20
C8–H16 1.09 1.09 -0.07
C8–H17 1.09 1.09 0.14
C9–H18 1.09 1.09 -0.06
C9–H19 1.09 1.09 0.14
C9–H20 1.09 1.09 0.18

**O=C(O)CC(=O)C[C@H](O)CC(=O)O**

Energy above the relaxed shape: 1.59 eV

atom x y z Fx Fy Fz
O1 -1.74 0.01 1.01 -0.01 0.00 0.02
C2 -2.35 -0.64 0.21 0.00 0.00 -0.01
O3 -3.50 -1.28 0.50 0.02 -0.01 -0.03
C4 -1.96 -0.84 -1.23 -0.03 0.02 0.01
C5 -0.67 -0.09 -1.52 0.03 0.01 -0.02
O6 -0.69 0.94 -2.15 -0.01 -0.02 0.00
C7 0.59 -0.70 -0.98 0.04 0.03 0.00
C8 1.71 0.32 -0.76 -0.03 0.18 -0.20
O9 2.92 -0.34 -0.45 0.01 -0.05 0.07
C10 1.36 1.36 0.29 0.60 -0.77 -1.36
C11 1.19 0.78 1.67 0.90 0.21 -3.83
O12 1.51 -0.34 2.00 -0.48 0.47 1.22
O13 0.70 1.80 2.28 -1.19 -2.80 8.24
H14 -3.68 -1.10 1.43 -0.01 0.01 0.04
H15 -1.85 -1.91 -1.41 0.01 -0.01 0.00
H16 -2.76 -0.46 -1.87 0.00 0.00 0.00
H17 0.39 -1.24 -0.06 -0.01 -0.01 0.01
H18 0.94 -1.43 -1.71 -0.01 -0.01 0.00
H19 1.88 0.84 -1.70 0.02 -0.04 -0.06
H20 2.80 -0.74 0.42 0.03 0.02 -0.04
H21 0.45 1.90 0.03 0.05 -0.08 -0.05
H22 2.16 2.10 0.35 -0.01 -0.06 -0.04
H23 0.61 1.21 3.38 0.08 2.92 -3.95

Bond to hydrogen, length, relaxed length, force on H away from its neighbour:
O3–H14 0.96 0.96 0.04
C4–H15 1.09 1.09 0.01
C4–H16 1.09 1.09 0.00
C7–H17 1.09 1.09 0.02
C7–H18 1.09 1.09 0.00
C8–H19 1.09 1.09 0.04
O9–H20 0.97 0.97 -0.05
C10–H21 1.09 1.09 -0.07
C10–H22 1.09 1.09 -0.05
O13–H23 1.25 0.96 -4.85